Bond dissociation enthalpy by substituent, calculated (gas phase, 298.15 K, from a machine-learned potential, ±0.5 kcal/mol):

substituent,molecule,product,bond dissociation enthalpy (kcal/mol)
ethyl,CCCCCCCCC,CCCC[CH]CCCC + [H],98.4
hydroxymethyl,CCCCCCCCO,CCCC[CH]CCCO + [H],98.5
hydroxy,CCCCCCCO,CCCC[CH]CCO + [H],98.8
methylsulfonyl,CCCCCCCS(C)(=O)=O,CCCC[CH]CCS(C)(=O)=O + [H],99.2
cyano,CCCCCCCC#N,CCCC[CH]CCC#N + [H],99.3